Calculated vibrations (isolated molecules, harmonic):

COC(=O)CC(=O)[C@@H](O)CC(=O)O, C7H10O6:

Vibrational wavenumbers, cm⁻¹: 27, 42, 62, 86, 109, 125, 148, 156, 175, 244, 274, 322, 349, 384, 448, 497, 528, 552, 558, 605, 617, 657, 686, 744, 855, 893, 912, 941, 959, 1043, 1062, 1146, 1156, 1182, 1186, 1215, 1227, 1240, 1247, 1283, 1304, 1370, 1374, 1420, 1446, 1450, 1464, 1480, 1497, 1508, 1780, 1791, 1791, 3019, 3068, 3070, 3082, 3126, 3144, 3152, 3185, 3762, 3766
Zero-point energy: 111.5 kcal/mol
Entropy at 298.15 K (vibrations below 60 cm^-1 counted as 60): 491.4 J/(mol K)
Rotational constants (GHz): 1.226, 0.462, 0.401

COC(=O)CC(=O)[C@@H](O)N(C)C, C7H13NO4:

Vibrational wavenumbers, cm⁻¹: 25, 62, 75, 82, 136, 140, 167, 207, 228, 240, 265, 283, 295, 373, 376, 397, 420, 460, 531, 568, 626, 704, 750, 831, 892, 918, 968, 1049, 1072, 1077, 1098, 1120, 1177, 1185, 1190, 1206, 1220, 1238, 1258, 1282, 1325, 1375, 1399, 1439, 1445, 1448, 1478, 1481, 1488, 1496, 1503, 1507, 1514, 1528, 1773, 1793, 2996, 3008, 3062, 3066, 3072, 3082, 3084, 3119, 3124, 3126, 3148, 3182, 3724
Zero-point energy: 130.1 kcal/mol
Entropy at 298.15 K (vibrations below 60 cm^-1 counted as 60): 483.6 J/(mol K)
Rotational constants (GHz): 1.309, 0.717, 0.577

COC(=O)CC(=O)[C@@H](O)c1ccccc1, C11H12O4:

Vibrational wavenumbers, cm⁻¹: 10, 33, 57, 71, 83, 126, 152, 170, 203, 241, 270, 325, 349, 398, 412, 419, 447, 490, 541, 592, 626, 633, 701, 714, 730, 768, 831, 865, 871, 928, 936, 967, 993, 1009, 1018, 1038, 1049, 1092, 1127, 1173, 1181, 1185, 1196, 1212, 1218, 1229, 1241, 1276, 1323, 1349, 1378, 1387, 1426, 1442, 1481, 1490, 1498, 1507, 1532, 1635, 1652, 1764, 1794, 3038, 3067, 3069, 3123, 3152, 3173, 3183, 3186, 3191, 3199, 3208, 3710
Zero-point energy: 134.6 kcal/mol
Entropy at 298.15 K (vibrations below 60 cm^-1 counted as 60): 504.5 J/(mol K)
Rotational constants (GHz): 0.738, 0.516, 0.356

CO[C@@H](O)C(=O)CB(O)O, C4H9BO5:

Vibrational wavenumbers, cm⁻¹: 45, 61, 94, 107, 161, 179, 208, 283, 324, 376, 400, 455, 500, 513, 570, 626, 653, 697, 770, 795, 864, 937, 992, 1040, 1080, 1129, 1147, 1163, 1187, 1191, 1227, 1248, 1311, 1372, 1388, 1456, 1466, 1478, 1482, 1497, 1524, 1770, 3009, 3029, 3050, 3118, 3130, 3162, 3675, 3688, 3850
Zero-point energy: 93.6 kcal/mol
Entropy at 298.15 K (vibrations below 60 cm^-1 counted as 60): 432.9 J/(mol K)
Rotational constants (GHz): 2.021, 0.904, 0.687

CO[C@@H](O)C(=O)CN, C4H9NO3:

Vibrational wavenumbers, cm⁻¹: 48, 73, 105, 160, 183, 208, 240, 330, 365, 391, 472, 540, 607, 727, 839, 910, 948, 999, 1057, 1142, 1148, 1171, 1185, 1187, 1225, 1301, 1382, 1391, 1392, 1462, 1475, 1478, 1497, 1523, 1679, 1786, 3001, 3018, 3040, 3096, 3105, 3158, 3511, 3589, 3716
Zero-point energy: 88.4 kcal/mol
Entropy at 298.15 K (vibrations below 60 cm^-1 counted as 60): 401.1 J/(mol K)
Rotational constants (GHz): 3.678, 1.274, 1.012